Electron affinities of radicals (computed, isolated molecules, 298.15 K, ±0.6 kcal/mol)

radical: anion, electron affinity (kcal/mol)
- Cc1ccc(C2CC2c2ccc([NH])cc2)cc1: Cc1ccc(C2CC2c2ccc([NH-])cc2)cc1, 37.7